Proton affinities, computed (gas phase, 298.15 K, ±2 kJ/mol)

OCC(O)CC1CCC1:

| ion formed | atom | proton affinity (kJ/mol) |
| --- | --- | --- |
| OCC([OH2+])CC1CCC1 | O | 831 |
| OC(C[OH2+])CC1CCC1 | O | 822 |

SN1CCC(Br)CC1:

| ion formed | atom | proton affinity (kJ/mol) |
| --- | --- | --- |
| S[NH+]1CCC(Br)CC1 | N | 895 |
| [SH2+]N1CCC(Br)CC1 | S | 799 |

Cn1ccc(C(N)=O)n1:

| ion formed | atom | proton affinity (kJ/mol) |
| --- | --- | --- |
| Cn1ccc(C(N)=[OH+])n1 | O | 915 |
| Cn1ccc(C(N)=O)[nH+]1 | N | 903 |

N#CC1CC=CC(=O)C1:

| ion formed | atom | proton affinity (kJ/mol) |
| --- | --- | --- |
| N#CC1CC=CC(=[OH+])C1 | O | 823 |
| [NH+]#CC1CC=CC(=O)C1 | N | 784 |

CS(=O)(=O)CS(N)(=O)=O:

| ion formed | atom | proton affinity (kJ/mol) |
| --- | --- | --- |
| CS(=O)(=[OH+])CS(N)(=O)=O | O | 795 |
| CS(=O)(=O)CS(N)(=O)=[OH+] | O | 780 |

C=C(C)CSC:

| ion formed | atom | proton affinity (kJ/mol) |
| --- | --- | --- |
| C=C(C)C[SH+]C | S | 846 |

CN(C)C1CN=NN1:

| ion formed | atom | proton affinity (kJ/mol) |
| --- | --- | --- |
| C[NH+](C)C1CN=NN1 | N | 918 |

O=C1OC(S)CC1CO:

| ion formed | atom | proton affinity (kJ/mol) |
| --- | --- | --- |
| OCC1CC(S)OC1=[OH+] | O | 861 |
| O=C1[OH+]C(S)CC1CO | O | 772 |
| O=C1OC([SH2+])CC1CO | S | 769 |